Calculated conformers (isolated molecules, atoms numbered as in the SMILES, hydrogens last, machine-learned potential, ±0.1 kcal/mol)

**C/N=C(\Cc1ccc(N)cc1)c1cccs1**

conformer  shape                                                                        ΔE (kcal/mol)
1          N2-C3-C4-C5 103°; C3-C4-C5-C6 149°; C7-C8-N9-H24 -156°; N2-C3-C12-C13 -175°  0.00
2          N2-C3-C4-C5 103°; C3-C4-C5-C6 -31°; C7-C8-N9-H24 -156°; N2-C3-C12-C13 -176°  0.05
3          N2-C3-C4-C5 78°; C3-C4-C5-C6 45°; C7-C8-N9-H24 -156°; N2-C3-C12-C13 -178°    0.17
4          N2-C3-C4-C5 -81°; C3-C4-C5-C6 153°; C7-C8-N9-H24 157°; N2-C3-C12-C13 175°    0.23

**C/N=C(/Cc1ccc(OC)cc1)B(O)O**

conformer  shape                                                                                        ΔE (kcal/mol)
1          N2-C3-C4-C5 -106°; C3-C4-C5-C6 58°; C7-C8-O9-C10 1°; N2-C3-B13-O14 131°; C3-B13-O14-H28 -1°  0.00
2          N2-C3-C4-C5 -104°; C3-C4-C5-C6 58°; C7-C8-O9-C10 -1°; N2-C3-B13-O14 126°; C3-B13-O14-H28 0°  1.68
3          N2-C3-C4-C5 -99°; C3-C4-C5-C6 63°; C7-C8-O9-C10 0°; N2-C3-B13-O14 113°; C3-B13-O14-H28 177°  3.07